# Conformers (calculated, gas phase, atoms numbered as in the SMILES, hydrogens last, ±0.1 kcal/mol)

## CCC/C(=N/O)C(N)=O

conformer  shape                                                                                                                        relative energy (kcal/mol)
1          C1-C2-C3-C4 177°; C2-C3-C4-N5 112°; C4-N5-O6-H17 -179°; C3-C4-C7-N8 155°; C4-C7-N8-H18 17°; hydrogen bond N8-H···O6 1.95 Å   0.00
2          C1-C2-C3-C4 -63°; C2-C3-C4-N5 115°; C4-N5-O6-H17 -179°; C3-C4-C7-N8 151°; C4-C7-N8-H18 176°; hydrogen bond N8-H···O6 1.97 Å  0.10

## CCC/C(=N\O)C(N)=O

conformer  shape                                                                                          relative energy (kcal/mol)
1          C1-C2-C3-C4 180°; C2-C3-C4-N5 87°; C4-N5-O6-H17 179°; C3-C4-C7-N8 -179°; C4-C7-N8-H18 -3°      0.00
2          C1-C2-C3-C4 -64°; C2-C3-C4-N5 101°; C4-N5-O6-H17 179°; C3-C4-C7-N8 174°; C4-C7-N8-H18 6°       0.27
3          C1-C2-C3-C4 -61°; C2-C3-C4-N5 -79°; C4-N5-O6-H17 -178°; C3-C4-C7-N8 -175°; C4-C7-N8-H18 -176°  0.33